Computed bond strengths (gas phase, 298.15 K, machine-learned potential, ±2 kJ/mol)

**N#CCNCCc1ccccc1**

bond: radicals formed; bond dissociation enthalpy (kJ/mol)
C-C: [C]#N + [CH2]NCCc1ccccc1; 468
C-N: [CH2]C#N + [NH]CCc1ccccc1; 318
C-N: N#CC[NH] + [CH2]Cc1ccccc1; 365
C-C: [CH2]NCC#N + [CH2]c1ccccc1; 306
C-C: [CH2]CNCC#N + [c]1ccccc1; 435
C-H: N#C[CH]NCCc1ccccc1 + [H]; 344
N-H: N#CC[N]CCc1ccccc1 + [H]; 409
C-H: N#CCN[CH]Cc1ccccc1 + [H]; 390
C-H: N#CCNC[CH]c1ccccc1 + [H]; 372
C-H: N#CCNCCc1[c]cccc1 + [H]; 472
C-H: N#CCNCCc1c[c]ccc1 + [H]; 471
C-H: N#CCNCCc1cc[c]cc1 + [H]; 473

**N#CCNCc1ccccc1**

C-C: [C]#N + [CH2]NCc1ccccc1; 472
C-N: [CH2]C#N + [NH]Cc1ccccc1; 319
C-N: N#CC[NH] + [CH2]c1ccccc1; 310
C-C: [CH2]NCC#N + [c]1ccccc1; 409
C-H: N#C[CH]NCc1ccccc1 + [H]; 349
N-H: N#CC[N]Cc1ccccc1 + [H]; 410
C-H: N#CCN[CH]c1ccccc1 + [H]; 351
C-H: N#CCNCc1[c]cccc1 + [H]; 474
C-H: N#CCNCc1c[c]ccc1 + [H]; 471
C-H: N#CCNCc1cc[c]cc1 + [H]; 472